# Conformers, calculated (gas phase, atoms numbered as in the SMILES, hydrogens last, ±0.1 kcal/mol)

## CC(C)[C@@]1(C#N)CC[C@H](O)[C@H]1OC(=O)c1ccc2onnc2c1

conformer: shape | energy above the lowest (kcal/mol)
1: C1-C2-C4-C5 -64°; C8-C9-O10-H36 -180°; C9-C11-O12-C13 -69°; C11-O12-C13-O14 3°; O12-C13-C15-C16 -179°; hydrogen bond O10-H···O14 2.18 Å | 0.00
2: C1-C2-C4-C5 38°; C8-C9-O10-H36 -171°; C9-C11-O12-C13 -68°; C11-O12-C13-O14 1°; O12-C13-C15-C16 175°; hydrogen bond O10-H···O14 2.06 Å | 2.18
3: C1-C2-C4-C5 -84°; C8-C9-O10-H36 -171°; C9-C11-O12-C13 -68°; C11-O12-C13-O14 1°; O12-C13-C15-C16 -5°; hydrogen bond O10-H···O14 2.06 Å | 2.47

## Cc1ccc(N2C[C@@H]2Oc2ccccc2)cc1

1: C4-C5-N6-C7 56°; C7-C8-O9-C10 -154°; C8-O9-C10-C11 58° | 0.00
2: C4-C5-N6-C7 51°; C7-C8-O9-C10 -151°; C8-O9-C10-C11 73° | 0.04
3: C4-C5-N6-C7 48°; C7-C8-O9-C10 -153°; C8-O9-C10-C11 74° | 0.10
4: C4-C5-N6-C7 51°; C7-C8-O9-C10 -150°; C8-O9-C10-C11 79° | 0.10
5: C4-C5-N6-C7 -132°; C7-C8-O9-C10 89°; C8-O9-C10-C11 173° | 0.27